Bonds broken and formed (computed, isolated molecules, 298.15 K, bond dissociation enthalpies in kJ/mol, ±2 kJ/mol):

CC(C)CCCCCC(N)=O + hydrogen fluoride, F → NC(=O)CCCF + CCC(C)C: ΔH 41.1 kJ/mol
  broken: C-C in CC(C)CCCCCC(N)=O 372.6, F-H in hydrogen fluoride, F 570.3
  formed: C-F in NC(=O)CCCF 478.4, C-H in CCC(C)C 423.4